Geometry, computed (isolated molecules, Å, at the energy minimum)

CN(C)[C@@H]1C[C@@H]1C[C@@H]1CCC[C@H]1C(C)(C)C, C15H29N

Rotational constants (GHz): 0.778, 0.332, 0.275

45
CN(C)[C@@H]1C[C@@H]1C[C@@H]1CCC[C@H]1C(C)(C)C C15H29N
H 0.1985 -0.6233 0.6937
C -2.2455 -1.9632 -2.3304
H 2.7831 -1.4531 -0.6352
H -1.7646 1.8302 2.2834
H -3.3296 -1.9073 -2.2197
H 3.1643 3.3833 0.5265
H -0.4196 0.6860 2.1808
C -2.0357 0.0628 -0.9332
H -1.6796 -3.2294 0.0555
C -0.3594 3.9741 1.6693
H -1.6039 0.5467 -0.0577
C 0.5726 -2.8381 -1.4057
C 1.9799 -1.6318 0.0874
H -0.0247 4.2948 2.6678
H -1.9812 -3.0079 -2.4923
H -1.4391 4.1056 1.6128
C 1.2440 0.7125 -0.6135
H -0.3924 1.9709 3.4016
H 2.3941 -1.4868 1.0852
H 0.7426 -3.2799 0.7050
C -0.6837 1.7243 2.3687
H -1.5535 -1.7764 1.0515
C -0.0235 -1.4104 -1.3131
H 0.3759 1.3203 -0.8676
H 2.1498 -3.8021 -0.2193
H 0.1096 4.6159 0.9272
C 1.3908 2.3784 1.4240
C 2.2116 2.9300 0.2987
H -1.7741 0.6597 -1.8089
C -1.9787 -2.1837 0.1335
H 1.2345 -2.9040 -2.2711
H -0.1857 -3.6094 -1.5295
H 0.1540 -0.8903 -2.2604
H 1.8489 2.4230 2.4142
H 1.8543 0.6307 -1.5200
H 2.9017 0.9039 0.8226
H -3.1220 0.0829 -0.8270
C 2.0425 1.4393 0.4383
C 0.8055 -0.6919 -0.2125
H -1.9691 -1.4020 -3.2248
C -1.5548 -1.3798 -1.0961
H -3.0648 -2.1572 0.2344
C 1.3959 -3.0205 -0.1315
H 1.6600 3.3886 -0.5105
N -0.0285 2.5846 1.3979

CN(C)[C@@H]1C[C@@H]1C[C@H]1CCC[C@H]1C(C)(C)C, C15H29N

Rotational constants (GHz): 0.750, 0.319, 0.269

45
CN(C)[C@@H]1C[C@@H]1C[C@H]1CCC[C@H]1C(C)(C)C C15H29N
H -1.7297 2.2546 -2.0474
C -0.9328 2.7811 -1.5224
C 0.3497 -2.4556 -1.9213
H 2.2418 -1.6808 -2.8140
H -1.2155 -0.2508 1.6255
C 0.2902 -0.9526 -1.9798
H 2.1509 -1.6154 -0.9886
C -0.1590 -0.1530 -0.7824
C -1.4492 -3.3314 -0.6495
H 2.2304 1.2993 2.0840
H -0.0277 -0.7837 0.0947
C 0.0704 1.4904 1.9964
H -1.7147 -3.7964 0.2990
H 0.0934 -2.9843 -2.8414
H 0.4386 -5.0892 -1.3811
H 0.4475 -4.8447 0.3769
H 0.4732 1.6142 -2.7558
C 0.1400 2.0481 0.5578
H 1.7683 -4.2009 -0.6101
C 0.6958 -4.3821 -0.5773
H -2.0785 1.1788 2.1924
C -1.1517 0.6129 2.2826
H 1.3738 0.4127 3.3480
H -1.9607 -2.3733 -0.7243
H 0.8947 2.8443 0.6049
H -1.0937 0.2446 3.3086
C 1.6214 -1.6618 -1.9308
H -1.2302 0.0573 -0.8652
C 0.4258 2.1080 -1.7864
H -1.8069 -3.9798 -1.4641
H -0.8669 3.2977 2.7720
H 0.0126 -0.5550 -2.9471
H -0.0337 2.3352 3.9923
H -2.0109 2.0747 0.2327
H 1.2200 2.8566 -1.7671
C 0.6195 1.1512 -0.6045
H 1.4026 -0.2130 1.6998
H 0.8981 3.3107 2.8519
N -0.0131 -3.1213 -0.7058
H 1.6755 0.8978 -0.4848
C 0.0131 2.6814 2.9585
C 1.3437 0.6982 2.2951
C -1.1437 2.6946 0.0071
H -1.3272 3.6714 0.4523
H -0.9455 3.8091 -1.8808

C1CCC[C@@H]2[C@H](CC1)COCC[C@@H]1CCC[C@@H]12, C16H28O

Rotational constants (GHz): 0.643, 0.404, 0.290

45
C1CCC[C@@H]2[C@H](CC1)COCC[C@@H]1CCC[C@@H]12 C16H28O
H -0.0408 -2.1635 1.2838
C 1.9810 1.5240 -1.2067
C -0.8171 -1.1954 -0.5010
H -3.8230 -1.5040 1.1041
H 3.1735 1.8263 1.2474
H 4.0909 1.2953 -1.0968
H -3.7091 0.8259 0.0268
H -3.4599 0.7178 -2.3741
C 0.2937 0.5492 1.0912
H -2.0530 1.3223 0.2636
C -0.6570 -2.4338 0.4244
H -2.9150 2.3042 -1.8109
H -0.7180 -1.5124 -1.5403
H 1.3546 0.8748 2.9215
C 0.7148 0.6882 -1.4402
H -2.3607 -0.8930 1.8775
H -2.5737 -3.4202 0.1849
C -2.7380 -1.4450 1.0113
H 3.2469 -0.2262 -1.0120
H -2.8664 -1.2668 -1.0872
H 1.2106 -0.8907 -0.1831
C 1.2942 0.0915 2.1609
C -2.6938 1.2303 -1.7918
C -2.6949 0.7082 -0.3674
H 1.7491 2.3731 -0.5551
C 3.2195 0.8080 -0.6555
H 4.4985 0.7111 1.0403
C 0.3525 -0.2159 -0.2474
H 0.0487 2.2996 -2.6805
C -2.3073 -0.7630 -0.2894
H 2.2422 1.9646 -2.1715
H -0.6809 2.2959 -1.0793
H 2.7220 -1.1802 1.1414
H -0.7005 0.4789 1.5293
C -0.3671 1.6491 -1.9052
H -0.1506 -3.2550 -0.0823
H -2.0377 -3.3498 1.8624
H 0.9116 0.0184 -2.2852
H 0.8996 -0.7897 2.6724
C -2.0543 -2.8024 0.9208
C 3.4276 0.8317 0.8662
H 0.4518 1.6135 0.9030
H 3.3013 -0.4249 2.5954
C 2.7117 -0.2379 1.6953
O -1.4776 0.9679 -2.4610

C1CCC[C@@H]2[C@H](CC1)COCC[C@@H]1CCC[C@H]12, C16H28O

Rotational constants (GHz): 0.719, 0.352, 0.271

45
C1CCC[C@@H]2[C@H](CC1)COCC[C@@H]1CCC[C@H]12 C16H28O
H -4.1140 -1.9596 -0.6884
C 3.6561 -0.9354 0.2465
H 0.0647 2.6477 -0.3567
H 3.0276 -1.1733 2.2903
H 1.9863 -1.9605 1.1472
C -1.9661 -1.5289 -0.5504
O -0.2613 2.1845 1.6365
H 4.5705 -1.3865 0.6365
H 1.4364 2.8514 0.7388
H 0.1156 -1.6914 -2.0216
C -1.2321 -0.2712 -0.0421
H -1.8377 3.1850 2.3961
H 2.1839 -1.6535 -2.8502
H -3.5786 -1.3296 0.8716
C 0.5849 2.2067 0.4983
H -0.0684 0.6214 -1.6027
H -1.9591 1.5942 -0.9427
H 4.2453 -1.5840 -1.7033
H -1.5662 -2.4483 -0.1245
H 0.8320 -2.0437 -0.4830
H -1.0546 -0.4201 1.0267
H 3.8964 0.1175 0.0707
H -2.6629 0.9361 1.9384
C 3.3487 -1.6290 -1.0801
H -3.5458 2.1441 1.0185
C -2.5786 1.6402 1.1061
H 2.1868 0.9478 1.9600
C 1.1118 0.8188 0.1444
H 2.3364 -0.0613 -2.1702
H 3.1747 -2.6902 -0.8747
C 0.1332 -0.0001 -0.7190
C -3.4238 -1.2669 -0.2084
H 0.7934 -0.0770 2.0839
C -3.5771 0.1714 -0.6845
C 2.1714 -1.1087 -1.9043
H -1.8846 -1.6044 -1.6373
C 1.6316 0.1668 1.4310
H -4.4812 0.6630 -0.3262
C 0.7830 -1.2848 -1.2644
C 2.5583 -1.0471 1.3127
H -3.6111 0.1765 -1.7762
H -1.5504 3.4803 0.6807
H 1.9794 1.0207 -0.4907
C -1.5608 2.7057 1.4559
C -2.2940 0.8756 -0.1891

NC(=O)[C@@H]1CC[C@@H]2NCCC[C@@H]2N1, C9H17N3O

Rotational constants (GHz): 1.484, 0.545, 0.462

30
NC(=O)[C@@H]1CC[C@@H]2NCCC[C@@H]2N1 C9H17N3O
H 0.6981 -0.7564 0.6349
H 0.8107 0.1622 -2.6058
H 0.0586 -1.6153 2.8252
H 1.7999 2.2864 -1.8264
N 0.9034 0.3670 -1.6195
H 1.0634 1.9131 1.8682
H 2.5627 0.4850 0.5075
C -1.2482 -2.4562 1.5084
H -1.1541 1.4610 0.8037
C 2.0073 1.2942 -1.3952
H -0.5858 -1.9592 -1.1185
H 3.0307 2.1630 0.2880
C 0.9464 1.8977 0.7844
H -1.5264 -0.1857 -2.5656
C -1.4384 -1.3791 -0.7602
H -2.1569 -0.6061 1.1046
O -1.9317 -3.4078 1.1773
H -0.4188 -3.2660 3.1798
H 0.7171 2.9172 0.4624
H 2.8988 0.8996 -1.8813
H -2.3338 -1.9700 -0.9426
N -0.1127 -0.3064 1.0531
C 2.2331 1.4435 0.1008
C -1.5106 -0.0375 -1.4830
H -0.5643 1.8961 -1.5094
C -1.2742 -1.1423 0.7357
N -0.4305 -2.4590 2.5853
H -2.4475 0.4627 -1.2218
C -0.3601 0.8896 -1.1081
C -0.2360 1.0085 0.4178

NC(=O)[C@@H]1CC[C@@H]2NCCC[C@H]2N1, C9H17N3O

Rotational constants (GHz): 1.492, 0.557, 0.487

30
NC(=O)[C@@H]1CC[C@@H]2NCCC[C@H]2N1 C9H17N3O
C 1.3580 -2.5976 0.6662
H 0.1568 -2.6843 -1.1377
H 1.9814 -0.0289 1.4628
H 0.3793 3.3297 -2.9276
C 0.1168 -2.2358 -0.1424
H 0.8737 -0.3432 -0.7915
H -1.2290 -0.8294 -1.8702
C -0.3603 1.5974 -2.1692
H 1.4165 -3.6771 0.8171
C 1.3434 -1.8804 2.0139
H 0.5185 -2.2659 2.6193
H -2.3630 1.2180 -1.6476
N -0.1849 2.9448 -2.1922
C -1.3940 1.0514 -1.1668
H -0.7802 -2.6195 0.3518
H -1.5134 2.8325 0.0813
H -0.2130 1.8630 1.9993
N -1.2455 -0.3788 -0.9626
C -1.4034 1.7528 0.1916
N 1.1651 -0.4339 1.9098
H -2.2881 1.4035 0.7259
C -0.0169 -0.0901 1.1294
O 0.2366 0.8603 -2.9314
C -0.1605 1.4159 1.0066
C -0.0118 -0.7268 -0.2591
H 2.2637 -2.0733 2.5650
H 0.7305 1.8196 0.5130
H -0.7436 3.5608 -1.6361
H -0.8867 -0.4840 1.6684
H 2.2538 -2.3009 0.1132